## Tautomers, computed (isolated molecules, 298.15 K, ±2 kJ/mol)

tautomer A: tautomer B | ΔH (A to B) (kJ/mol) | ΔG (A to B) (kJ/mol) | B at equilibrium (%)
C=CC1CCC(=O)C(NC(C)=O)C1: C=CC1CCC(=O)C(NC(=C)O)C1 | 107.1 | 110.6 | <1
C=CC1CCC(=O)C(NC(C)=O)C1: C=CC1CC=C(O)C(N=C(C)O)C1 | 101.5 | 107.0 | <1
C=CC1CCC(=O)C(NC(C)=O)C1: C=CC1CCC(O)=C(NC(C)=O)C1 | 28.6 | 31.8 | <1
C=CC1CCC(=O)C(NC(C)=O)C1: C=CC1CCC(=O)C(N=C(C)O)C1 | 65.4 | 69.6 | <1